A distorted molecule, calculated positions (Å), relaxed positions (Å), forces (kcal/mol/Å, ±0.2) and work on the way back, half of force times distance (kcal/mol). Atoms in the order of the SMILES, hydrogens last

# O=C(CBr)C[C@H](O)C(=O)O

atom x y z x0 y0 z0 Fx Fy Fz work
O1 -1.209 0.370 -1.271 -1.235 0.348 -1.255 68.4 17.1 3.2 -1.1
C2 0.063 0.558 -1.117 -0.045 0.504 -1.058 -199.1 -111.3 -2.4 13.7
C3 0.579 1.745 -1.451 0.632 1.777 -1.485 160.9 -61.4 79.3 1.9
Br4 2.023 1.527 -2.661 2.134 1.355 -2.640 51.1 -18.1 -23.2 4.1
C5 0.720 -0.520 -0.476 0.768 -0.550 -0.344 153.2 -66.0 47.8 7.8
C6 -0.021 -1.189 0.688 -0.034 -1.145 0.806 -55.5 23.3 32.6 2.8
O7 -1.294 -1.975 0.183 -1.164 -1.886 0.388 85.1 15.9 68.4 13.3
C8 -0.418 -0.017 1.972 -0.440 -0.040 1.785 -2.6 -46.7 -127.8 12.5
O9 0.138 1.003 1.915 0.226 0.940 1.979 55.1 66.6 20.6 1.0
O10 -1.527 -0.218 2.566 -1.588 -0.271 2.423 -64.4 -99.0 -3.3 4.8
H11 0.989 2.201 -0.644 1.038 2.292 -0.618 26.0 34.5 59.2 3.0
H12 0.226 2.323 -2.032 -0.053 2.404 -2.041 -157.4 166.8 -145.3 29.4
H13 1.165 -1.470 -1.158 1.015 -1.338 -1.056 -30.3 67.9 31.8 8.4
H14 1.961 0.074 0.018 1.699 -0.128 0.028 -83.1 -46.4 -28.2 15.4
H15 0.601 -1.765 1.338 0.600 -1.837 1.362 10.4 -31.9 -14.6 1.0
H16 -1.554 -1.294 -0.401 -1.588 -1.354 -0.302 -27.1 29.0 -35.7 -2.2
H17 -1.841 -1.124 2.091 -1.967 -1.071 2.027 9.3 59.7 37.5 -0.2

Sum of the work: 115.6 kcal/mol. Energy above the relaxed shape: 129.5 kcal/mol